Calculated geometry of C(=N/c1ccccc1)/[C@H]1CC[C@H]2CCC[C@H]2C1, C16H21N (gas phase, Å, at the energy minimum)

38
C(=N/c1ccccc1)/[C@H]1CC[C@H]2CCC[C@H]2C1 C16H21N
C 0.78 -2.03 0.15
H 4.18 1.13 -2.23
H 3.47 0.63 -4.55
C -0.69 1.40 1.07
H -3.50 -0.28 -0.14
H 1.17 -2.69 -3.10
H 0.50 -2.70 0.97
C 0.16 0.14 1.18
C -1.70 1.47 3.28
C 3.07 -0.48 -1.37
C 2.21 -1.55 -1.61
H -1.03 3.22 2.18
H -2.69 1.99 0.62
C -0.08 -0.81 -0.00
C -0.69 2.20 2.38
H 0.18 -0.30 -0.93
H -2.29 0.47 -1.15
H -2.25 2.17 3.90
H -3.68 0.93 2.48
H -1.19 0.78 3.96
H 1.22 0.42 1.22
C 3.52 0.30 -2.43
H -2.53 -0.39 2.48
C -2.45 0.02 -0.17
C -2.63 0.69 2.32
H 0.30 2.26 2.83
C -2.18 1.07 0.90
C 3.12 0.02 -3.73
C 2.27 -1.05 -3.97
H 1.96 -1.28 -4.98
C -1.56 -1.21 -0.05
C 1.82 -1.84 -2.92
H -1.74 -1.88 -0.89
H 3.38 -0.28 -0.36
H -1.80 -1.77 0.86
H -0.33 2.00 0.23
H -0.06 -0.39 2.11
N 1.78 -2.38 -0.55

Rotational constants (GHz): 0.995, 0.245, 0.233